# Computed reaction thermochemistry (gas phase, 298.15 K, from a machine-learned potential, ±1.8 kJ/mol)

reaction: reaction enthalpy (kJ/mol)
- OC=CC[SiH3] + ClCl -> OC=CC([SiH3])Cl + Cl: -114
- OC=CC[SiH3] + C=CC=C -> OC1CC=CCC1C[SiH3]: -157
- OC=CC[SiH3] + O -> OC(O)CC[SiH3]: -62
- OC=CC[SiH3] + C -> CC=CO + C[SiH3]: 4
- [SiH3]C=CC[SiH3] + Cl -> [SiH3]CCC([SiH3])Cl: -45
- [SiH3]C=CC[SiH3] + Br -> [SiH3]CCC([SiH3])Br: -57
- [SiH3]C=CC[SiH3] + Cl -> [SiH3]CC(Cl)C[SiH3]: -57
- [SiH3]C=CC[SiH3] + C -> C=C[SiH3] + CC[SiH3]: 31
- [SiH3]CC=CBr + Cl -> [SiH3]CCC(Cl)Br: -47
- [SiH3]CC=CBr + Br -> [SiH3]CC(Br)CBr: -71
- [SiH3]CC=CBr + [H][H] -> [SiH3]CCCBr: -120
- [SiH3]CC=CBr + C -> CC=CBr + C[SiH3]: 6
- [SiH3]CC=CC1CO1 + C -> C=CC1CO1 + CC[SiH3]: 27
- [SiH3]CC=CC1CO1 + C=CC=C -> [SiH3]CC1CC=CCC1C1CO1: -158
- [SiH3]CC=CC1CO1 + ClCl -> [SiH3]CC=CC1OC1Cl + Cl: -125
- [SiH3]CC=CC1CO1 + O -> OCC(O)C=CC[SiH3]: -91
- [SiH3]CC=CS + C -> C=CS + CC[SiH3]: 29
- [SiH3]CC=CS + Cl -> [SiH3]CC(Cl)CS: -56
- [SiH3]CC=CS + O -> OC(C[SiH3])CS: -44
- [SiH3]CC=CS + O -> OC(S)CC[SiH3]: -38
- OB(O)C=CCl + O -> OB(O)CC(O)Cl: -57
- OB(O)C=CCl + O -> OB(O)C(O)CCl: -36
- OB(O)C=CCl + Cl -> OB(O)C(Cl)CCl: -50
- OB(O)C=CCl + Br -> OB(O)C(Br)CCl: -59
- C#CC=CC + Br -> C#CC(Br)CC: -47
- C#CC=CC + BrBr -> C#CC(Br)C(C)Br: -96
- C#CC=CC + Cl -> C#CCC(C)Cl: -54
- C#CC=CC + C -> C#CC + C=CC: 26
- C#CC=CCC(=O)OC + Cl -> C#CC(Cl)CCC(=O)OC: -45
- C#CC=CCC(=O)OC + ClCl -> C#CC=CC(Cl)C(=O)OC + Cl: -102
- C#CC=CCC(=O)OC + O -> C#CC=CCC(=O)O + CO: 21
- C#CC=CCC(=O)OC + O -> C#CC(O)CCC(=O)OC: -29